## Bonds broken and formed (calculated, gas phase, 298.15 K, bond dissociation enthalpies in kcal/mol, ±0.6 kcal/mol)

CC(=O)Nc1cccc(C(=O)NCCN)c1 + Cl -> NCCNC(=O)c1cccc(NC(=O)CCl)c1 + [H][H]; broken C-H in CC(=O)Nc1cccc(C(=O)NCCN)c1 98.6, Cl-H in Cl 103.0; formed C-Cl in NCCNC(=O)c1cccc(NC(=O)CCl)c1 80.7, H-H in [H][H] 104.1; ΔH 201.6 - 184.8 = 16.8 kcal/mol